Conformers, computed (isolated molecules, atoms numbered as in the SMILES, hydrogens last, ±0.1 kcal/mol)

CC#C/C=C(\C)CCO

conformer: shape | energy above the lowest (kcal/mol)
1: C4-C5-C7-C8 102°; C5-C7-C8-O9 -63°; C7-C8-O9-H21 48° | 0.00
2: C4-C5-C7-C8 -16°; C5-C7-C8-O9 -65°; C7-C8-O9-H21 53° | 1.29
3: C4-C5-C7-C8 126°; C5-C7-C8-O9 -53°; C7-C8-O9-H21 -48° | 1.55
4: C4-C5-C7-C8 -111°; C5-C7-C8-O9 -178°; C7-C8-O9-H21 -63° | 1.73
5: C4-C5-C7-C8 -109°; C5-C7-C8-O9 -179°; C7-C8-O9-H21 -179° | 1.78

CC#C/C=C(\C)OC

conformer: shape; energy above the lowest (kcal/mol)
1: C4-C5-O7-C8 0°; 0.00
2: C4-C5-O7-C8 149°; 3.97

CC#C/C=C(/C)[N+](=O)[O-]

1: C4-C5-N7-O8 -178°; 0.00
2: C4-C5-N7-O8 -16°; 0.03